A distorted molecule: calculated positions (Å) and forces (eV/Å, ±0.009); atoms in the order of the SMILES, hydrogens last

**COCC/N=C(/CC(F)F)OC**

Energy above the relaxed shape: 11.15 eV

C1: at (1.86, -3.16, 3.06); force (-11.81, -1.84, -4.91)
O2: at (1.75, -2.01, 2.43); force (-2.51, 5.59, -3.88)
C3: at (0.67, -1.85, 1.22); force (7.44, 5.27, 4.37)
C4: at (0.92, -0.38, 0.78); force (-7.93, -3.70, 1.97)
N5: at (-0.27, -0.42, -0.37); force (4.29, -2.54, 3.96)
C6: at (-0.08, 0.64, -0.87); force (-4.61, 10.30, -7.57)
C7: at (-1.26, 1.02, -2.16); force (5.48, -6.15, 0.52)
C8: at (-2.59, 0.82, -1.62); force (3.91, 10.39, -1.35)
F9: at (-2.97, 2.24, -0.97); force (1.67, -1.87, 1.15)
F10: at (-3.46, 0.95, -2.44); force (-6.04, -1.23, -6.86)
O11: at (0.57, 1.91, -0.69); force (1.71, -6.23, 4.97)
C12: at (0.46, 3.13, -1.18); force (-7.75, -2.69, -7.75)
H13: at (0.58, -3.41, 3.55); force (3.61, -0.12, -0.98)
H14: at (2.41, -3.01, 3.76); force (6.96, 0.88, 8.66)
H15: at (2.08, -3.76, 2.29); force (1.09, -4.02, -1.47)
H16: at (-0.24, -1.99, 1.48); force (-5.29, -1.24, 2.02)
H17: at (1.03, -2.34, 0.45); force (1.53, -3.49, -3.75)
H18: at (0.60, 0.38, 1.46); force (-0.62, 0.17, 0.83)
H19: at (1.85, -0.17, 0.62); force (5.51, 0.88, -2.45)
H20: at (-0.91, -0.04, -2.72); force (-1.63, 2.17, 1.22)
H21: at (-0.92, 1.65, -2.95); force (-0.78, 1.33, 0.32)
H22: at (-2.78, 0.13, -1.04); force (-1.09, -6.31, 6.33)
H23: at (-0.67, 3.66, -1.26); force (2.06, -2.14, -0.04)
H24: at (0.81, 3.86, -0.73); force (4.67, 5.71, 5.11)
H25: at (0.82, 3.05, -2.20); force (0.13, 0.92, -0.43)